## Calculated isomers (gas phase, 298.15 K)

### C13H14O2 (±0.7 kcal/mol)

isomer                        enthalpy above the lowest of these (kcal/mol)
CC(=O)O/C(=C\c1ccccc1)C1CC1   14.8
CC(=O)C/C=C/c1cccc(C(C)=O)c1  0.0

### C6H12O3 (±0.19 kcal/mol)

isomer                   enthalpy above the lowest of these (kcal/mol)
OC[C@@H]1CO[C@@H](CO)C1  0.4
OC[C@@H]1CO[C@H](CO)C1   0.0

### C9H12OS (±0.5 kcal/mol)

isomer                      enthalpy above the lowest of these (kcal/mol)
C#CC[C@@H]1CC[C@H](SC)C1=O  18.9
C=C(C)COCc1cccs1            7.7
C=CCc1ccc(CCO)s1            0.0